Relaxed molecules: calculated positions (Å); atoms in the order of the SMILES, hydrogens last

C/N=C(/CCN)c1ccc(C#N)cc1:

atom x y z
C1 -1.199 2.189 0.698
N2 -1.634 1.028 -0.058
C3 -0.821 0.084 -0.325
C4 -1.296 -1.120 -1.099
C5 -2.785 -1.135 -1.385
N6 -3.535 -1.284 -0.140
C7 0.627 0.060 0.048
C8 1.517 0.982 -0.505
C9 2.865 0.942 -0.183
C10 3.333 -0.024 0.710
C11 4.725 -0.066 1.052
N12 5.849 -0.099 1.333
C13 2.451 -0.950 1.269
C14 1.107 -0.909 0.930
H15 -0.228 2.079 1.185
H16 -1.161 3.048 0.028
H17 -1.953 2.405 1.452
H18 -0.726 -1.157 -2.033
H19 -1.026 -2.018 -0.539
H20 -3.051 -0.234 -1.946
H21 -3.001 -1.997 -2.018
H22 -3.506 -0.403 0.354
H23 -4.506 -1.478 -0.341
H24 1.150 1.730 -1.193
H25 3.556 1.652 -0.614
H26 2.824 -1.693 1.959
H27 0.424 -1.628 1.360

N2=C3 Z: C1 and C7 on the same side

N#C[C@H]1C[C@@H]1/C=C\C1CC1:

atom x y z
N1 -2.391 -2.549 1.579
C2 -1.340 -2.082 1.439
C3 -0.038 -1.506 1.239
C4 1.141 -2.423 1.006
C5 0.601 -1.615 -0.132
C6 1.381 -0.460 -0.651
C7 0.887 0.771 -0.825
C8 -0.495 1.196 -0.557
C9 -0.721 2.564 0.047
C10 -1.071 2.320 -1.385
H11 0.142 -0.592 1.783
H12 0.950 -3.484 1.019
H13 2.076 -2.107 1.443
H14 0.018 -2.171 -0.855
H15 2.416 -0.650 -0.909
H16 1.552 1.541 -1.203
H17 -1.189 0.423 -0.263
H18 0.156 3.156 0.259
H19 -1.525 2.664 0.760
H20 -2.114 2.254 -1.651
H21 -0.431 2.749 -2.142

C6=C7 Z: C5 and C8 on the same side

COC(=O)/C=C(\O)C[C@H]1CO1:

atom x y z
C1 -1.076 3.541 -2.094
O2 -0.864 2.753 -0.918
C3 -0.142 1.645 -1.107
O4 0.306 1.337 -2.206
C5 0.045 0.870 0.101
C6 0.746 -0.286 0.057
O7 1.297 -0.772 -1.056
C8 0.967 -1.166 1.245
C9 0.251 -2.480 1.088
C10 -0.279 -3.188 2.249
O11 -1.147 -2.456 1.378
H12 -0.125 3.882 -2.498
H13 -1.679 4.380 -1.772
H14 -1.596 2.960 -2.850
H15 -0.392 1.210 1.023
H16 1.079 -0.137 -1.776
H17 0.614 -0.668 2.146
H18 2.039 -1.353 1.339
H19 0.507 -3.052 0.205
H20 -0.399 -4.264 2.215
H21 -0.152 -2.754 3.232

C5=C6 Z: C3 and O7 on the same side